**Proton affinities of CC(=O)Oc1ncccc1C(F)(F)F (calculated, isolated molecules, 298.15 K, ±0.03 eV)**

ion formed                   atom  proton affinity (eV)
CC(=O)Oc1[nH+]cccc1C(F)(F)F  N     9.408